A distorted molecule, calculated positions (Å) and forces (eV/Å, ±0.009). Atoms in the order of the SMILES, hydrogens last

C#CC/C=C\C=C/C(F)F:

Energy above the relaxed shape: 1.11 eV

18
positions, forces
C 3.39 0.01 2.69 -1.44 0.08 -2.67
C 2.79 0.14 1.66 -0.94 -0.83 -2.72
C 2.18 0.02 0.28 0.90 4.19 2.72
C 1.13 -0.92 0.19 -4.75 -2.63 0.53
C -0.18 -0.68 -0.13 -0.86 0.56 -0.59
C -0.75 0.65 -0.58 4.71 -0.10 0.73
C -1.93 0.95 -1.05 -1.84 -3.35 0.73
C -3.06 -0.04 -1.10 0.55 -0.68 -1.28
F -3.53 -0.05 -2.42 0.42 -0.26 0.91
F -4.10 0.36 -0.37 -0.41 0.23 0.56
H 3.80 0.06 3.56 2.08 0.10 4.24
H 2.90 -0.29 -0.37 2.18 -0.37 -1.52
H 1.90 1.10 0.04 0.10 -1.46 -0.16
H 1.27 -1.96 0.55 0.44 0.94 -0.44
H -0.93 -1.51 -0.15 1.05 0.49 0.24
H 0.06 1.44 -0.61 -1.43 -0.87 0.08
H -2.20 1.87 -1.40 -0.51 2.73 -0.91
H -2.81 -1.11 -0.81 -0.25 1.25 -0.43